Relaxed molecules: computed positions (Å); atoms in no particular order

atom x y z
H1 1.871 1.323 -1.251
O2 -2.058 0.796 1.074
H3 2.358 -2.026 -0.793
O4 -0.361 -2.071 0.637
H5 -2.801 -0.954 0.276
C6 1.157 0.503 -1.254
H7 2.287 -1.980 0.956
H8 -3.109 0.514 -0.681
C9 4.760 -0.109 0.108
H10 1.360 -0.112 -2.136
H11 -0.436 1.768 -0.526
C12 1.250 -0.366 -0.001
C13 2.404 -1.357 0.069
C14 -0.105 -1.050 0.046
H15 -1.330 -0.895 -1.669
C16 -3.169 0.956 1.925
C17 3.703 -0.689 0.094
C18 -2.373 0.002 -0.049
H19 -0.623 1.345 -2.229
C20 -0.303 0.971 -1.258
H21 -3.996 1.450 1.407
H22 -3.515 -0.010 2.301
C23 -1.094 -0.259 -0.809
H24 -2.851 1.573 2.761
H25 1.279 0.289 0.877
H26 5.697 0.389 0.126

Bonds of each atom but hydrogen, with their lengths:
O2: C16 1.409, C18 1.411
O4: C14 1.207
C6: H1 1.087, H10 1.094, C12 1.528, C20 1.533
C9: C17 1.206, H26 1.061
C12: C6 1.528, C13 1.523, C14 1.519, H25 1.096
C13: H3 1.092, H7 1.090, C12 1.523, C17 1.461
C14: O4 1.207, C12 1.519, C23 1.528
C16: O2 1.409, H21 1.094, H22 1.093, H24 1.087
C17: C9 1.206, C13 1.461
C18: O2 1.411, H5 1.097, H8 1.097, C23 1.510
C20: C6 1.533, H11 1.090, H19 1.089, C23 1.530
C23: C14 1.528, H15 1.095, C18 1.510, C20 1.530

Double bond: O4=C14
Triple bond: C9#C17

SMILES: C#CC[C@H]1CC[C@H](COC)C1=O

Atoms in the order of the SMILES: C9, C17, C13, C12, C6, C20, C23, C18, O2, C16, C14, O4

---

atom x y z
H1 -0.584 -1.011 -0.143
H2 -3.293 0.184 -0.054
H3 -1.085 0.064 2.033
H4 -3.540 0.057 1.691
H5 -2.349 2.210 2.043
H6 2.754 -2.201 -0.248
C7 1.821 0.315 -0.962
H8 -2.024 2.407 0.318
H9 2.440 -3.018 -1.813
H10 0.986 1.467 0.615
C11 0.919 0.432 0.265
H12 0.935 -0.370 2.046
C13 -1.496 0.468 1.100
C14 -0.543 0.079 -0.030
C15 -1.645 1.980 1.244
H16 3.681 -1.745 -1.668
H17 1.541 1.089 -1.672
H18 -0.703 2.471 1.484
O19 1.457 -0.451 1.246
O20 -0.990 0.706 -1.219
O21 0.748 -1.237 -2.402
C22 1.679 -1.028 -1.645
C23 -2.858 -0.181 0.875
H24 2.849 0.476 -0.639
C25 2.699 -2.080 -1.331
H26 -2.771 -1.265 0.808
H27 -0.627 0.186 -1.948

Bonds of each atom but hydrogen, with their lengths:
C7: C11 1.527, H17 1.087, C22 1.513, H24 1.090
C11: C7 1.527, H10 1.095, C14 1.533, O19 1.425
C13: H3 1.097, C14 1.529, C15 1.526, C23 1.525
C14: H1 1.097, C11 1.533, C13 1.529, O20 1.417
C15: H5 1.089, H8 1.088, C13 1.526, H18 1.089
O19: C11 1.425, H12 0.959
O20: C14 1.417, H27 0.966
O21: C22 1.218
C22: C7 1.513, O21 1.218, C25 1.499
C23: H2 1.089, H4 1.090, C13 1.525, H26 1.090
C25: H6 1.091, H9 1.086, H16 1.091, C22 1.499

Double bond: O21=C22

SMILES: CC(=O)C[C@H](O)[C@H](O)C(C)C

Atoms in the order of the SMILES: C25, C22, O21, C7, C11, O19, C14, O20, C13, C23, C15

---

atom x y z
H1 2.883 0.492 -3.996
H2 -0.943 -2.406 0.556
H3 -2.435 0.085 1.487
C4 -0.130 1.496 -1.619
H5 -0.001 0.244 2.021
C6 1.093 0.997 -2.082
H7 -2.504 -1.505 2.227
F8 -1.763 -0.801 4.608
Br9 -3.077 -1.983 -0.601
H10 -1.655 1.005 3.744
H11 -1.906 1.098 -0.512
H12 -0.411 2.503 -1.890
C13 -0.639 -0.474 2.543
H14 0.931 -2.094 -0.727
O15 1.829 1.852 -2.836
C16 1.474 -0.300 -1.761
C17 0.629 -1.084 -0.973
H18 3.474 2.168 -3.940
H19 2.409 -0.713 -2.108
C20 -1.854 -0.817 1.688
H21 -0.152 0.385 4.462
H22 3.739 1.090 -2.552
C23 -1.442 -1.457 0.372
C24 3.050 1.359 -3.355
C25 -0.954 0.706 -0.843
H26 -0.037 -1.369 2.721
C27 -0.582 -0.601 -0.502
C28 -1.028 0.122 3.872

Bonds of each atom but hydrogen, with their lengths:
C4: C6 1.400, H12 1.080, C25 1.380
C6: C4 1.400, O15 1.357, C16 1.389
F8: C28 1.391
Br9: C23 1.974
C13: H5 1.093, C20 1.525, H26 1.093, C28 1.508
O15: C6 1.357, C24 1.415
C16: C6 1.389, C17 1.396, H19 1.079
C17: H14 1.083, C16 1.396, C27 1.386
C20: H3 1.092, H7 1.089, C13 1.525, C23 1.520
C23: H2 1.088, Br9 1.974, C20 1.520, C27 1.495
C24: H1 1.091, O15 1.415, H18 1.085, H22 1.092
C25: C4 1.380, H11 1.081, C27 1.401
C27: C17 1.386, C23 1.495, C25 1.401
C28: F8 1.391, H10 1.091, C13 1.508, H21 1.088

Aromatic bonds: C4:C6, C4:C25, C6:C16, C16:C17, C17:C27, C25:C27

SMILES: COc1ccc([C@H](Br)CCCF)cc1

Atoms in the order of the SMILES: C24, O15, C6, C4, C25, C27, C23, Br9, C20, C13, C28, F8, C17, C16

---

atom x y z
C1 -1.097 2.730 0.527
Cl2 -2.502 3.361 1.440
C3 1.594 -1.308 0.543
H4 2.346 1.636 -1.761
N5 0.839 1.434 -0.702
O6 1.917 0.860 -1.396
C7 -0.854 -1.605 0.732
H8 -0.210 3.186 0.952
H9 0.239 -2.569 -1.493
H10 1.655 -0.930 1.565
H11 0.951 -1.090 -2.153
H12 -0.695 -2.682 0.712
H13 -0.802 -1.228 -1.971
C14 0.160 -1.482 -1.523
C15 0.250 -0.934 -0.093
C16 -1.066 1.221 0.632
H17 1.678 -2.395 0.582
C18 0.085 0.585 -0.109
H19 -2.006 0.818 0.253
H20 -1.019 0.936 1.685
H21 2.430 -0.912 -0.023
H22 -1.207 3.064 -0.498
H23 -0.839 -1.288 1.775
H24 -1.847 -1.410 0.326

Bonds of each atom but hydrogen, with their lengths:
C1: Cl2 1.790, H8 1.084, C16 1.513, H22 1.084
Cl2: C1 1.790
C3: H10 1.091, C15 1.533, H17 1.091, H21 1.084
N5: O6 1.405, C18 1.281
O6: H4 0.959, N5 1.405
C7: H12 1.089, C15 1.533, H23 1.090, H24 1.090
C14: H9 1.090, H11 1.085, H13 1.091, C15 1.534
C15: C3 1.533, C7 1.533, C14 1.534, C18 1.528
C16: C1 1.513, C18 1.509, H19 1.091, H20 1.092
C18: N5 1.281, C15 1.528, C16 1.509

Double bond: N5=C18

SMILES: CC(C)(C)/C(CCCl)=N\O

Atoms in the order of the SMILES: C7, C15, C14, C3, C18, C16, C1, Cl2, N5, O6

---

atom x y z
C1 2.335 1.388 1.289
H2 1.937 1.332 2.300
H3 -2.776 0.193 -0.163
H4 -0.411 1.141 -1.836
H5 -1.620 1.405 0.382
C6 0.598 -0.230 0.386
C7 -0.719 -0.443 -0.364
H8 3.122 0.643 1.211
H9 -1.942 -0.013 1.382
H10 -2.031 -2.034 -0.974
H11 0.475 1.904 0.326
H12 1.657 1.211 -0.745
H13 0.671 -1.986 1.092
C14 -0.597 0.068 -1.803
C15 1.244 1.131 0.264
H16 -1.527 -0.124 -2.340
H17 -0.339 -2.525 -0.873
H18 -1.300 -2.311 0.600
N19 1.183 -1.107 1.104
C20 -1.111 -1.918 -0.400
C21 -1.826 0.336 0.356
H22 2.767 2.376 1.138
H23 0.212 -0.437 -2.333

Bonds of each atom but hydrogen, with their lengths:
C1: H2 1.088, H8 1.086, C15 1.519, H22 1.089
C6: C7 1.530, C15 1.511, N19 1.275
C7: C6 1.530, C14 1.532, C20 1.527, C21 1.533
C14: H4 1.090, C7 1.532, H16 1.091, H23 1.091
C15: C1 1.519, C6 1.511, H11 1.092, H12 1.093
N19: C6 1.275, H13 1.017
C20: C7 1.527, H10 1.091, H17 1.090, H18 1.091
C21: H3 1.092, H5 1.089, C7 1.533, H9 1.090

Double bond: C6=N19

SMILES: CCC(=N)C(C)(C)C

Atoms in the order of the SMILES: C1, C15, C6, N19, C7, C20, C14, C21

---

atom x y z
O1 1.369 -0.020 -1.659
S2 1.074 0.624 -0.409
H3 1.117 2.762 -1.264
H4 0.085 -2.016 -0.883
O5 -1.965 0.206 -1.729
H6 1.198 -1.501 1.561
H7 1.368 0.585 2.384
C8 -0.737 -1.426 -0.474
C9 0.318 -0.881 1.754
C10 -0.224 -0.323 0.437
H11 -0.528 2.049 -1.365
H12 -1.851 -1.693 -2.368
C13 0.350 2.194 -0.742
O14 2.148 0.833 0.532
O15 0.588 0.119 2.702
H16 -0.455 -1.520 2.182
H17 -1.017 0.392 0.657
C18 -1.577 -0.932 -1.620
H19 0.100 2.668 0.203
H20 -1.361 -2.117 0.102

Bonds of each atom but hydrogen, with their lengths:
O1: S2 1.437
S2: O1 1.437, C10 1.816, C13 1.761, O14 1.443
O5: C18 1.207
C8: H4 1.091, C10 1.520, C18 1.504, H20 1.095
C9: H6 1.094, C10 1.530, O15 1.404, H16 1.090
C10: S2 1.816, C8 1.520, C9 1.530, H17 1.090
C13: S2 1.761, H3 1.088, H11 1.086, H19 1.086
O14: S2 1.443
O15: H7 0.963, C9 1.404
C18: O5 1.207, C8 1.504, H12 1.102

Double bonds: O1=S2, S2=O14, O5=C18

SMILES: CS(=O)(=O)[C@H](CO)CC=O

Atoms in the order of the SMILES: C13, S2, O1, O14, C10, C9, O15, C8, C18, O5